## Reaction energies, calculated (isolated molecules, 298.15 K, ±5 kJ/mol)

reaction,type,heat of reaction (kJ/mol)
COC(=O)C1Cc2ccccc2N(CSc2noc(C)c2F)CO1 + ClCl ⇌ COC(=O)C1(Cl)Cc2ccccc2N(CSc2noc(C)c2F)CO1 + Cl,chlorination of a saturated carbon,-114
COC(=O)C1NC(C)(C(=O)Nc2ncon2)SCCC1C + OO ⇌ COC(=O)C1NC(C)(C(=O)Nc2ncon2)S(=O)CCC1C + O,oxidation of the sulfur atom with hydrogen peroxide,-210